**Vibrations (computed, isolated molecules, harmonic)**

CC[C@@H](CC1CCOCC1)c1ccccc1C(N)=O, C16H23NO2:

Frequencies (harmonic, cm-1): 16, 35, 47, 64, 73, 87, 114, 144, 150, 171, 219, 234, 248, 260, 277, 285, 306, 354, 365, 379, 410, 424, 468, 481, 496, 557, 570, 575, 588, 620, 625, 714, 745, 771, 788, 801, 810, 826, 836, 880, 895, 906, 934, 949, 974, 996, 1005, 1009, 1037, 1047, 1056, 1067, 1087, 1100, 1110, 1118, 1122, 1142, 1152, 1165, 1179, 1187, 1200, 1219, 1230, 1268, 1277, 1286, 1302, 1310, 1322, 1323, 1335, 1350, 1372, 1378, 1382, 1384, 1392, 1406, 1413, 1416, 1423, 1472, 1479, 1484, 1488, 1497, 1502, 1505, 1511, 1512, 1527, 1618, 1627, 1647, 1748, 2970, 2985, 2998, 3010, 3018, 3025, 3026, 3030, 3050, 3063, 3068, 3087, 3100, 3104, 3106, 3106, 3114, 3176, 3182, 3193, 3207, 3600, 3741
Zero-point energy: 967 kJ/mol
Entropy at 298.15 K (vibrations below 60 cm^-1 counted as 60): 580.7 J/(mol K)
Rotational constants (GHz): 0.519, 0.246, 0.239

O=C1OC[C@@H](O)[C@H]1C(F)(F)F, C5H5F3O3:

Frequencies (harmonic, cm-1): 56, 76, 146, 180, 184, 306, 318, 349, 357, 439, 509, 535, 573, 633, 692, 746, 793, 866, 899, 948, 1000, 1009, 1083, 1139, 1166, 1193, 1213, 1237, 1268, 1273, 1309, 1365, 1390, 1418, 1439, 1514, 1867, 3067, 3073, 3082, 3160, 3836
Zero-point energy: 285 kJ/mol
Entropy at 298.15 K (vibrations below 60 cm^-1 counted as 60): 404.6 J/(mol K)
Rotational constants (GHz): 1.678, 1.062, 0.795

NC(=O)C/C(O)=C\[C@@H]1CO1, C6H9NO3:

Frequencies (harmonic, cm-1): 57, 66, 91, 148, 182, 193, 336, 390, 438, 480, 498, 515, 552, 582, 629, 639, 742, 789, 827, 888, 904, 911, 967, 982, 1102, 1116, 1124, 1165, 1176, 1189, 1255, 1280, 1296, 1312, 1395, 1424, 1452, 1487, 1525, 1641, 1744, 1758, 3078, 3118, 3124, 3170, 3185, 3217, 3563, 3679, 3701
Zero-point energy: 401 kJ/mol
Entropy at 298.15 K (vibrations below 60 cm^-1 counted as 60): 413.1 J/(mol K)
Rotational constants (GHz): 2.068, 1.022, 0.756

BrCCc1ccccc1, C8H9Br:

Frequencies (harmonic, cm-1): 38, 76, 82, 193, 266, 345, 410, 499, 552, 629, 672, 713, 762, 770, 834, 859, 929, 977, 988, 1006, 1019, 1050, 1062, 1091, 1140, 1175, 1199, 1226, 1245, 1296, 1336, 1350, 1364, 1486, 1489, 1501, 1533, 1633, 1654, 3059, 3099, 3109, 3167, 3170, 3170, 3188, 3197, 3210
Zero-point energy: 388 kJ/mol
Entropy at 298.15 K (vibrations below 60 cm^-1 counted as 60): 395.6 J/(mol K)
Rotational constants (GHz): 4.447, 0.382, 0.363

N#CC[C@@H](F)Cc1ccc(C(F)(F)F)cc1, C11H9F4N:

Frequencies (harmonic, cm-1): 8, 31, 49, 58, 99, 128, 146, 179, 238, 290, 312, 351, 371, 391, 408, 413, 422, 499, 528, 552, 584, 604, 645, 666, 746, 775, 814, 854, 862, 868, 924, 958, 981, 997, 1014, 1039, 1060, 1092, 1131, 1134, 1178, 1202, 1209, 1210, 1234, 1245, 1311, 1336, 1350, 1358, 1363, 1396, 1412, 1452, 1476, 1481, 1562, 1629, 1670, 2300, 3058, 3074, 3080, 3110, 3130, 3183, 3196, 3212, 3214
Zero-point energy: 478 kJ/mol
Entropy at 298.15 K (vibrations below 60 cm^-1 counted as 60): 506.3 J/(mol K)
Rotational constants (GHz): 1.028, 0.260, 0.233

C1CC[C@@H]2[C@@H](C1)CC[C@@H]1CCCC[C@@H]12, C14H24:

Frequencies (harmonic, cm-1): 93, 102, 164, 175, 212, 246, 276, 309, 330, 339, 372, 373, 414, 450, 456, 484, 532, 545, 607, 672, 756, 796, 812, 847, 856, 862, 867, 880, 900, 926, 940, 965, 986, 989, 999, 1046, 1055, 1062, 1064, 1072, 1087, 1104, 1116, 1118, 1129, 1142, 1173, 1187, 1197, 1213, 1239, 1265, 1274, 1280, 1282, 1294, 1319, 1325, 1327, 1332, 1344, 1348, 1366, 1369, 1376, 1380, 1384, 1386, 1389, 1392, 1399, 1404, 1412, 1417, 1484, 1486, 1489, 1490, 1494, 1495, 1496, 1504, 1507, 1512, 2960, 2980, 2990, 2995, 3003, 3010, 3014, 3016, 3016, 3018, 3020, 3026, 3032, 3035, 3054, 3060, 3061, 3061, 3071, 3071, 3072, 3077, 3080, 3087
Zero-point energy: 941 kJ/mol
Entropy at 298.15 K (vibrations below 60 cm^-1 counted as 60): 440.7 J/(mol K)
Rotational constants (GHz): 1.368, 0.474, 0.396